Calculated tautomers (isolated molecules, 298.15 K, ±0.5 to 1 kcal/mol)

tautomer A	tautomer B	ΔH (A to B) (kcal/mol)	ΔG (A to B) (kcal/mol)	B at equilibrium (%)
N=C(O)C=C1C=CCC(=S)C1	NC(=O)Cc1cccc(S)c1	-41.4	-42.4	>99
N=C(O)Cc1cccc(S)c1	NC(=O)Cc1cccc(S)c1	-11.1	-11.6	>99
N=C(O)CC1=CC(=S)CC=C1	NC(=O)Cc1cccc(S)c1	-35.7	-36.2	>99
N=C(O)CC1=CC=CC(=S)C1	NC(=O)Cc1cccc(S)c1	-35.6	-36.2	>99
C#Cn1nccc1C(=O)N(C)C1C(=O)CC(N(C)C)C(N)=C1N=O	C#Cn1nccc1C(=O)N(C)c1c(O)cc(N(C)C)c(N)c1NO	-18.1	-17.8	>99
C#Cn1nccc1C(=O)N(C)C1=C(O)CC(N(C)C)C(N)=C1N=O	C#Cn1nccc1C(=O)N(C)c1c(O)cc(N(C)C)c(N)c1NO	-20.7	-20.8	>99
C#Cn1nccc1C(=O)N(C)C1=C(O)CC(N(C)C)C(=N)C1N=O	C#Cn1nccc1C(=O)N(C)c1c(O)cc(N(C)C)c(N)c1NO	-38.8	-38.2	>99
C#Cn1nccc1C(=O)N(C)C1C(O)=CC(N(C)C)=C(N)C1N=O	C#Cn1nccc1C(=O)N(C)c1c(O)cc(N(C)C)c(N)c1NO	-34.8	-33.9	>99